## Geometry (calculated, isolated molecules, Å, at the energy minimum)

21
C9H10O2
C -2.09 1.46 -2.67
O 1.36 0.37 2.31
C -0.50 1.19 -0.83
H 1.91 1.59 0.67
O -0.30 2.40 -0.76
H 0.29 -3.71 -0.37
C 0.25 -1.06 -0.08
H 1.70 -1.66 1.43
C 1.08 1.02 1.07
H -0.39 -1.48 -0.85
C 0.26 0.29 0.07
H -1.75 -0.40 -1.77
H -1.84 2.51 -2.69
H 0.88 2.39 2.78
H -2.82 1.09 -3.37
C 0.49 1.50 2.31
H 1.54 -4.05 0.94
C -1.50 0.65 -1.79
C 1.04 -2.02 0.66
H -0.55 1.27 2.52
C 0.95 -3.33 0.40
SMILES: C=C/C=C(/C(=O)C=C)[C@H]1CO1

24
C9H13NO
C 0.43 0.08 2.29
H -0.32 -0.70 2.36
H 1.81 1.32 3.26
O 1.49 1.56 0.78
H -0.62 -1.93 -2.12
H -1.73 2.38 -3.00
N -0.15 -1.38 -0.12
C 1.06 0.55 3.37
H -1.10 -3.06 -0.85
H -2.00 -1.56 -1.06
C -1.01 -2.01 -1.09
H 1.72 -1.64 0.80
H -1.15 0.28 -1.95
C -1.21 2.90 -2.20
H -1.20 3.98 -2.23
C 0.72 0.64 0.94
C 1.11 -2.11 0.04
C -0.60 2.22 -1.22
H 1.68 -2.13 -0.90
C -0.01 0.01 -0.21
H -0.08 2.76 -0.44
H 0.89 -3.13 0.35
H 0.85 0.17 4.36
C -0.59 0.77 -1.16
SMILES: C=C/C=C(\C(=O)C=C)N(C)C

28
C13H13NO
C 2.60 2.61 -1.20
H -0.82 -2.00 -0.79
C -3.18 0.43 -0.74
C -0.51 -0.05 0.04
C 1.86 0.82 0.31
H 2.00 -3.82 2.07
H 1.05 1.26 -1.70
C -2.43 1.44 -0.13
C -1.27 -1.04 -0.58
H 3.79 -3.39 2.27
C 2.80 -3.09 1.96
H 3.31 2.91 -0.44
O 2.71 1.07 1.15
C -2.58 -0.81 -0.97
H 0.47 -2.24 1.13
N -4.48 0.69 -1.19
H -4.95 1.43 -0.70
H -0.56 1.99 0.74
H -3.15 -1.59 -1.46
C -1.12 1.20 0.25
C 2.57 -1.88 1.45
H -2.88 2.40 0.05
H -5.06 -0.13 -1.26
H 3.37 -1.16 1.36
C 1.24 -1.48 1.02
C 1.78 1.58 -0.97
H 2.57 3.15 -2.13
C 0.87 -0.29 0.49
SMILES: C=C/C=C(\C(=O)C=C)c1ccc(N)cc1

17
C7H6F2O2
H -0.88 -0.08 -2.66
C -1.16 -0.51 1.38
C -0.01 -0.05 0.63
C 1.25 0.58 -1.40
H 0.87 0.20 1.21
H 3.25 1.44 -1.36
F -2.19 0.50 -1.28
C -1.11 -0.25 -1.61
C -1.11 -0.59 2.72
F -1.47 -1.55 -1.45
O 2.88 0.57 0.43
H -1.96 -0.93 3.29
H -2.06 -0.78 0.85
C 2.57 0.90 -0.68
O 1.29 0.78 -2.61
H -0.21 -0.31 3.26
C 0.06 0.08 -0.71
SMILES: C=C/C=C(/C(=O)C=O)C(F)F

17
C7H6F2O2
F -0.26 -1.69 2.14
H -1.93 -1.41 1.11
C -0.87 -1.56 0.94
O -2.81 -1.07 -1.13
H -1.85 -1.18 -2.92
H 2.58 3.18 0.40
O 0.26 -0.03 -2.18
C 2.06 2.34 0.84
H 0.74 0.31 1.79
C -0.49 -0.47 -1.33
C 1.30 1.52 0.10
F -0.72 -2.75 0.28
H 1.20 1.67 -0.96
C -1.83 -0.98 -1.83
C 0.61 0.41 0.72
H 2.18 2.19 1.91
C -0.20 -0.48 0.12
SMILES: C=C/C=C(\C(=O)C=O)C(F)F

19
C8H8O3
H 0.87 -0.68 3.39
O -2.25 -2.08 0.91
H -0.75 2.37 -1.14
H 2.35 0.43 3.35
C -2.18 -1.94 -0.28
C 1.30 0.24 1.53
O -1.50 -0.94 -2.25
H 0.22 2.41 -2.70
C 0.55 0.63 -1.45
C 0.08 1.98 -1.72
C 1.52 -0.02 2.83
C 0.19 -0.39 0.84
H 1.95 0.90 0.98
O 1.27 1.76 -0.97
H -2.84 -2.49 -0.98
H -0.43 -1.04 1.45
C -1.25 -1.01 -1.06
H 1.04 0.10 -2.26
C -0.15 -0.24 -0.46
SMILES: C=C/C=C(/C(=O)C=O)[C@H]1CO1